Computed conformers (isolated molecules, atoms numbered as in the SMILES, hydrogens last, machine-learned potential, ±0.1 kcal/mol):

**OCC[P@@H]COc1ccccc1**

conformer: shape | energy above the lowest (kcal/mol)
1: H13-O1-C2-C3 -64°; O1-C2-C3-P4 76°; C2-C3-P4-C5 -64°; C3-P4-C5-O6 63°; P4-C5-O6-C7 177° | 0.00
2: H13-O1-C2-C3 62°; O1-C2-C3-P4 -75°; C2-C3-P4-C5 81°; C3-P4-C5-O6 -85°; P4-C5-O6-C7 -179° | 0.52
3: H13-O1-C2-C3 -55°; O1-C2-C3-P4 65°; C2-C3-P4-C5 85°; C3-P4-C5-O6 50°; P4-C5-O6-C7 -175° | 1.14
4: H13-O1-C2-C3 -55°; O1-C2-C3-P4 64°; C2-C3-P4-C5 85°; C3-P4-C5-O6 44°; P4-C5-O6-C7 76° | 1.53
5: H13-O1-C2-C3 -70°; O1-C2-C3-P4 -176°; C2-C3-P4-C5 -82°; C3-P4-C5-O6 51°; P4-C5-O6-C7 -178° | 1.94

**OCC[P@@H]OC(F)(F)F**

1: H10-O1-C2-C3 84°; O1-C2-C3-P4 -54°; C2-C3-P4-O5 -31°; C3-P4-O5-C6 -108°; P4-O5-C6-F7 175° | 0.00
2: H10-O1-C2-C3 85°; O1-C2-C3-P4 -54°; C2-C3-P4-O5 -32°; C3-P4-O5-C6 -112°; P4-O5-C6-F7 -67° | 0.02
3: H10-O1-C2-C3 175°; O1-C2-C3-P4 176°; C2-C3-P4-O5 80°; C3-P4-O5-C6 -127°; P4-O5-C6-F7 60° | 0.69
4: H10-O1-C2-C3 -73°; O1-C2-C3-P4 -64°; C2-C3-P4-O5 -52°; C3-P4-O5-C6 -111°; P4-O5-C6-F7 56° | 0.71
5: H10-O1-C2-C3 -67°; O1-C2-C3-P4 -179°; C2-C3-P4-O5 78°; C3-P4-O5-C6 -127°; P4-O5-C6-F7 60° | 1.22

**OCP**

1: H4-O1-C2-P3 -52°; O1-C2-P3-H7 -42° | 0.00
2: H4-O1-C2-P3 178°; O1-C2-P3-H7 -47° | 0.61
3: H4-O1-C2-P3 58°; O1-C2-P3-H7 176° | 1.02
4: H4-O1-C2-P3 -178°; O1-C2-P3-H7 -81° | 1.98

**OC[P@@H]OC(F)(F)F**

1: H9-O1-C2-P3 54°; O1-C2-P3-O4 -49°; C2-P3-O4-C5 -124°; P3-O4-C5-F6 -63° | 0.00
2: H9-O1-C2-P3 75°; O1-C2-P3-O4 -72°; C2-P3-O4-C5 57°; P3-O4-C5-F6 -74° | 1.11
3: H9-O1-C2-P3 -63°; O1-C2-P3-O4 87°; C2-P3-O4-C5 -112°; P3-O4-C5-F6 -61° | 1.21
4: H9-O1-C2-P3 -77°; O1-C2-P3-O4 -165°; C2-P3-O4-C5 -115°; P3-O4-C5-F6 176° | 2.19

**OC[P@@H]c1ccc(Cl)cc1**

1: H11-O1-C2-P3 55°; O1-C2-P3-C4 -51°; C2-P3-C4-C5 85° | 0.00
2: H11-O1-C2-P3 172°; O1-C2-P3-C4 -55°; C2-P3-C4-C5 -106° | 1.58
3: H11-O1-C2-P3 -65°; O1-C2-P3-C4 68°; C2-P3-C4-C5 79° | 1.86
4: H11-O1-C2-P3 -57°; O1-C2-P3-C4 -176°; C2-P3-C4-C5 77° | 2.09
5: H11-O1-C2-P3 60°; O1-C2-P3-C4 84°; C2-P3-C4-C5 118° | 2.16

**OC[P@@H]c1ccncc1**

1: H10-O1-C2-P3 56°; O1-C2-P3-C4 -52°; C2-P3-C4-C5 98° | 0.00
2: H10-O1-C2-P3 56°; O1-C2-P3-C4 86°; C2-P3-C4-C5 -41° | 1.42
3: H10-O1-C2-P3 173°; O1-C2-P3-C4 -56°; C2-P3-C4-C5 -105° | 1.61
4: H10-O1-C2-P3 -67°; O1-C2-P3-C4 69°; C2-P3-C4-C5 84° | 1.84
5: H10-O1-C2-P3 -59°; O1-C2-P3-C4 -177°; C2-P3-C4-C5 97° | 2.04